## Geometry and vibrations (computed, gas phase, Å, at the energy minimum)

### CC[C@@H]1CCC[C@@H](N(C)C)N1, C9H20N2

Harmonic vibrations (cm^-1): 62, 75, 102, 132, 207, 220, 233, 241, 267, 347, 354, 368, 399, 435, 468, 486, 527, 556, 679, 745, 792, 813, 859, 876, 906, 940, 948, 1001, 1022, 1037, 1065, 1068, 1079, 1114, 1127, 1130, 1155, 1175, 1190, 1201, 1241, 1258, 1281, 1298, 1306, 1323, 1355, 1363, 1369, 1383, 1394, 1396, 1415, 1425, 1438, 1470, 1478, 1487, 1488, 1493, 1496, 1502, 1506, 1509, 1514, 1525, 1527, 2918, 2923, 2932, 2948, 3022, 3030, 3032, 3040, 3058, 3071, 3076, 3082, 3086, 3089, 3103, 3109, 3112, 3124, 3137, 3561
Zero-point energy: 760.2 kJ/mol
Entropy at 298.15 K (vibrations below 60 cm^-1 counted as 60): 444.4 J/(mol K)
Rotational constants (GHz): 1.521, 0.869, 0.630

31
C9H20N2
H 3.7662 1.3494 1.8070
N -0.5744 -0.1901 -1.6051
H -2.9377 0.1201 1.6151
H 1.4450 1.8979 2.3995
C 0.4435 0.6102 1.0358
H -1.4983 -1.6640 -2.8402
H 1.4512 0.3609 -1.7086
C -1.6212 -0.6165 -2.5188
H 0.5486 0.5201 -3.2066
H 1.5028 -0.8176 0.0162
C 0.6838 -0.1035 -2.3253
C 2.9585 1.0196 1.1555
H -1.0143 1.6406 2.2277
C 1.6402 0.9387 1.9149
H -0.7335 -0.0395 2.6898
H 0.3720 1.3731 0.2452
H -1.5973 0.0129 -3.4064
C -1.7508 -1.1636 0.3507
C -0.4566 -1.1048 -0.4547
H 1.0499 -1.0901 -2.6561
H 1.7077 0.1862 2.7038
H -1.6002 -1.9165 1.1257
H -2.5854 -1.4971 -0.2628
H -2.2376 0.9254 0.2160
C -2.0425 0.1860 0.9954
N 0.6019 -0.7263 0.4619
H 2.8878 1.7268 0.3275
C -0.8515 0.6344 1.8362
H -2.6018 -0.5096 -2.0631
H -0.2102 -2.1147 -0.8254
H 3.2542 0.0517 0.7492

### C=C(/C=C\c1ccc([N+](=O)[O-])cc1)C(C)(C)C, C14H17NO2

Harmonic vibrations (cm^-1): 23, 28, 41, 55, 75, 122, 150, 199, 216, 253, 270, 273, 290, 324, 330, 357, 366, 375, 399, 417, 460, 481, 489, 531, 585, 625, 634, 676, 703, 719, 762, 777, 795, 820, 848, 869, 872, 906, 935, 946, 954, 960, 970, 986, 995, 996, 1034, 1048, 1051, 1121, 1134, 1182, 1198, 1204, 1244, 1253, 1255, 1319, 1329, 1342, 1384, 1398, 1400, 1425, 1430, 1444, 1459, 1488, 1491, 1497, 1510, 1514, 1528, 1533, 1579, 1643, 1649, 1670, 1680, 3026, 3031, 3035, 3102, 3106, 3109, 3112, 3113, 3117, 3143, 3157, 3163, 3187, 3214, 3234, 3235, 3247
Zero-point energy: 739.5 kJ/mol
Entropy at 298.15 K (vibrations below 60 cm^-1 counted as 60): 541.7 J/(mol K)
Rotational constants (GHz): 1.125, 0.206, 0.189

34
C14H17NO2
H 1.6323 -1.1567 -1.6168
H -0.3340 -1.3035 -0.3157
C 3.4239 0.3044 -0.1853
H 2.7339 -0.3577 -2.7390
C -3.6664 -0.8537 1.5971
C -2.9535 -2.0391 1.6648
C -1.2587 -1.1755 0.2262
C 2.6896 2.1343 -1.6894
C 1.0269 0.9893 1.2044
C 1.0301 1.1079 -0.1285
H -2.2207 1.7198 -1.1921
H -4.5962 -0.7569 2.1345
O -2.8355 -4.1764 2.5169
H -1.2480 -3.1696 1.0483
C -0.1838 1.5946 -0.8192
H 1.0374 0.1302 -2.6712
H 3.1650 -0.6207 0.3299
H 3.7575 1.0306 0.5557
C -3.1539 0.1806 0.8267
N -3.4840 -3.1407 2.4738
H -3.6981 1.1127 0.7578
H 2.9064 2.9085 -0.9532
H 3.5941 1.9521 -2.2709
C -1.4481 1.1701 -0.6659
C 2.2499 0.8359 -1.0006
C 1.8864 -0.1981 -2.0714
H 4.2615 0.0962 -0.8512
H -0.0376 2.4165 -1.5111
C -1.7589 -2.2222 0.9826
O -4.5422 -2.9577 3.0585
H 0.1394 1.2296 1.7731
H 1.8930 0.6582 1.7567
H 1.9311 2.5117 -2.3738
C -1.9387 0.0450 0.1483

### COC(CN)(CS(C)(=O)=O)OC, C6H15NO4S

Harmonic vibrations (cm^-1): 77, 90, 114, 134, 150, 174, 201, 204, 211, 234, 250, 263, 291, 321, 330, 346, 368, 388, 449, 470, 531, 579, 633, 717, 764, 825, 865, 888, 948, 986, 988, 1002, 1070, 1080, 1132, 1140, 1152, 1172, 1181, 1185, 1212, 1226, 1272, 1316, 1327, 1358, 1364, 1367, 1426, 1439, 1455, 1464, 1467, 1475, 1497, 1501, 1512, 1522, 1530, 1666, 3028, 3036, 3040, 3061, 3071, 3100, 3106, 3117, 3140, 3147, 3149, 3169, 3185, 3517, 3603
Zero-point energy: 596.7 kJ/mol
Entropy at 298.15 K (vibrations below 60 cm^-1 counted as 60): 483.6 J/(mol K)
Rotational constants (GHz): 1.204, 0.632, 0.552

27
C6H15NO4S
H -2.2573 0.7121 0.3582
C 0.6482 -0.0677 -0.1867
O -2.1246 -1.3238 -1.5379
H 2.1953 -0.3975 1.8762
O 0.2769 0.7642 0.8765
H 0.5455 -0.2572 -2.3069
H -2.2393 -0.3260 1.8211
H -0.7616 1.9886 -2.3868
C 0.8178 2.0780 0.8309
O -2.1951 -2.7901 0.4523
H 2.3974 -1.9526 1.0316
C 0.4130 0.5442 -1.5760
H 0.6008 2.5257 1.7960
H 0.3436 2.6628 0.0446
H -1.5702 0.6188 -2.0311
C -2.5592 -0.2384 0.7872
C 2.5892 -0.8796 0.9814
H -3.6315 -0.4020 0.7000
H 0.1046 -1.6881 1.1201
H 0.3229 -2.1668 -0.5744
H 1.2314 1.2465 -1.7258
C -0.0682 -1.3925 0.0869
O 2.0442 -0.3032 -0.1953
H 1.8972 2.0504 0.6788
H 3.6615 -0.7184 0.9270
N -0.8542 1.2526 -1.7020
S -1.8281 -1.5396 -0.1461

### N#Cc1cnccc1NC(=O)c1ccncc1, C12H8N4O

Harmonic vibrations (cm^-1): 25, 38, 63, 76, 132, 133, 170, 215, 254, 286, 349, 369, 380, 427, 462, 508, 515, 582, 584, 600, 611, 674, 694, 714, 763, 765, 782, 849, 872, 875, 891, 913, 957, 986, 1008, 1010, 1012, 1070, 1088, 1116, 1126, 1189, 1216, 1245, 1254, 1266, 1294, 1308, 1347, 1362, 1440, 1444, 1504, 1531, 1558, 1608, 1622, 1641, 1651, 1762, 2268, 3176, 3184, 3185, 3187, 3192, 3220, 3266, 3596
Zero-point energy: 481.2 kJ/mol
Entropy at 298.15 K (vibrations below 60 cm^-1 counted as 60): 491.0 J/(mol K)
Rotational constants (GHz): 1.098, 0.261, 0.212

25
C12H8N4O
C -2.4371 -2.9790 -0.4748
C -1.5041 -1.9974 -0.1574
O -1.3728 1.6249 0.0442
H -2.1996 -4.0222 -0.3150
N -3.6448 -2.7199 -0.9769
H 0.6361 -0.7903 -0.1240
N 3.7138 2.5734 0.9764
C -0.9445 0.4961 -0.0679
C 2.7271 0.4505 0.4620
N 2.8981 -2.0990 0.0721
C 1.3314 2.3857 0.5845
C -3.9599 -1.4356 -1.1691
C 3.8147 1.2655 0.7669
H -4.9445 -1.2443 -1.5741
C -1.8434 -0.6640 -0.3696
H -0.5568 -2.3016 0.2675
C -3.1058 -0.3806 -0.8794
H 0.3762 2.8761 0.5233
C 2.4867 3.0965 0.8826
H 4.8014 0.8278 0.8416
C 1.4419 1.0148 0.3625
H -3.4011 0.6451 -1.0415
N 0.3868 0.1693 0.0558
C 2.8837 -0.9539 0.2542
H 2.4166 4.1621 1.0560